Reaction enthalpies from bond strengths, computed (gas phase, 298.15 K, bond dissociation enthalpies in kJ/mol, ±1.9 kJ/mol):

C=CCCCCBr + ammonia (N) → C=CCCCN + bromomethane (CBr): ΔH 47.0 kJ/mol
  broken: C-C in C=CCCCCBr 377.4, N-H in ammonia (N) 448.6
  formed: C-N in C=CCCCN 358.1, C-H in bromomethane (CBr) 420.9